**Tautomers, calculated (gas phase, 298.15 K, ±1.7 kJ/mol)**

tautomer A: tautomer B; ΔH (A to B) (kJ/mol); ΔG (A to B) (kJ/mol)
- O=C(CCl)OCF: OC(=CCl)OCF; 89; 90
- CS(=O)(=O)C(N)CC=O: CS(=O)(=O)C(N)C=CO; 22; 25
- CC(=O)N=CC(C)C: C=C(O)N=CC(C)C; 64; 68
- COCCC(C)C(N)=O: COCCC(C)C(=N)O; 54; 56
- COCCC(C)C(N)=O: COCCC(C)=C(N)O; 88; 88
- C=CNC(C=C)P(C)C: C=CC(N=CC)P(C)C; -29; -31
- COC(=O)C1CCCO1: COC(O)=C1CCCO1; 104; 102